Calculated positions (Å), a relaxed molecule. Atoms in the order of the SMILES, hydrogens last

CC(=O)NC1=NNCC1

atom	x (Å)	y (Å)	z (Å)
C1	0.087	-0.520	3.214
C2	-0.308	-0.017	1.848
O3	-1.308	0.647	1.665
N4	0.542	-0.391	0.838
C5	0.405	-0.097	-0.513
N6	1.289	-0.523	-1.333
N7	1.005	0.041	-2.598
C8	-0.422	0.407	-2.595
C9	-0.647	0.778	-1.132
H10	1.131	-0.820	3.273
H11	-0.112	0.264	3.938
H12	-0.540	-1.374	3.461
H13	1.360	-0.928	1.070
H14	1.238	-0.648	-3.299
H15	-0.608	1.224	-3.286
H16	-1.054	-0.447	-2.861
H17	-0.415	1.825	-0.927
H18	-1.646	0.580	-0.765

Double bonds: C2=O3, C5=N6